Reaction enthalpies from bond strengths, calculated (isolated molecules, 298.15 K, bond dissociation enthalpies in kJ/mol, from a machine-learned potential, ±2 kJ/mol)

CSc1ccnc(O)n1 + N → CSN + Oc1ncccn1
Broken: S-C in CSc1ccnc(O)n1 359, N-H in N 449
Formed: S-N in CSN 281, C-H in Oc1ncccn1 448
ΔH = 808 - 729 = 79 kJ/mol

CS(=O)(=O)CCCCCCN + N → NN + CCCCCCS(C)(=O)=O
Broken: N-C in CS(=O)(=O)CCCCCCN 357, N-H in N 449
Formed: N-N in NN 274, C-H in CCCCCCS(C)(=O)=O 425
ΔH = 806 - 699 = 107 kJ/mol

N#Cc1ccc(C2CC2C(F)F)cc1 + Cl → N#Cc1ccc(C2(Cl)CC2C(F)F)cc1 + [H][H]
Broken: C-H in N#Cc1ccc(C2CC2C(F)F)cc1 406, Cl-H in Cl 431
Formed: C-Cl in N#Cc1ccc(C2(Cl)CC2C(F)F)cc1 326, H-H in [H][H] 435
ΔH = 837 - 761 = 76 kJ/mol

O=CCC=Cc1cccc(C(=O)O)c1 + Cl → O=C(O)c1cccc(C=CCCl)c1 + C=O
Broken: C-C in O=CCC=Cc1cccc(C(=O)O)c1 268, Cl-H in Cl 431
Formed: C-Cl in O=C(O)c1cccc(C=CCCl)c1 272, C-H in C=O 368
ΔH = 699 - 640 = 59 kJ/mol

O=NOCC(=O)O + C → CC(=O)O + CON=O
Broken: C-C in O=NOCC(=O)O 364, C-H in C 438
Formed: C-C in CC(=O)O 392, C-H in CON=O 407
ΔH = 802 - 799 = 3 kJ/mol